Computed acidities (gas phase, 298.15 K, from a machine-learned potential, ±0.02 eV)

**CSc1cc(C(N)=O)cc(C(C)C)n1**

{"ion_formed": "CSc1cc(C([NH-])=O)cc(C(C)C)n1", "atom": "N", "deprotonation_enthalpy_ev": 15.073}

**CSc1cc(C=O)nc(C(C)=O)c1**

{"ion_formed": "[CH2-]C(=O)c1cc(SC)cc(C=O)n1", "atom": "C", "deprotonation_enthalpy_ev": 15.350}

**CSc1cc(CN)nc(C2CC2)c1**

{"ion_formed": "CSc1cc(C[NH-])nc(C2CC2)c1", "atom": "N", "deprotonation_enthalpy_ev": 16.944}

**CSc1cc(OC(C)=O)nc(C2CC2)c1**

{"ion_formed": "[CH2-]C(=O)Oc1cc(SC)cc(C2CC2)n1", "atom": "C", "deprotonation_enthalpy_ev": 15.495}

**CSc1cc(S)cc(Cc2ccccc2)n1**

{"ion_formed": "CSc1cc([S-])cc(Cc2ccccc2)n1", "atom": "S", "deprotonation_enthalpy_ev": 14.286}

**Cc1cc(C(N)=O)cc(C2CC2)n1**

{"ion_formed": "Cc1cc(C([NH-])=O)cc(C2CC2)n1", "atom": "N", "deprotonation_enthalpy_ev": 15.154}